# Reaction enthalpies from bond strengths (computed, gas phase, 298.15 K, bond dissociation enthalpies in kJ/mol, ±2 kJ/mol)

CCC#CCC(N)=O + hydrogen fluoride, F → CCF + C#CCC(N)=O; broken C-C in CCC#CCC(N)=O 522, F-H in hydrogen fluoride, F 570; formed C-F in CCF 473, C-H in C#CCC(N)=O 559; ΔH 1092 - 1032 = 60 kJ/mol

CP(C)C=CC=CC=O + hydrogen, [H][H] → C=CC=CC=O + CPC; broken C-P in CP(C)C=CC=CC=O 358, H-H in hydrogen, [H][H] 435; formed C-H in C=CC=CC=O 469, P-H in CPC 335; ΔH 793 - 804 = -11 kJ/mol

OC1CCC(Br)CC1 + methane, C → CC1CCC(Br)CC1 + water, O; broken C-O in OC1CCC(Br)CC1 402, C-H in methane, C 438; formed C-C in CC1CCC(Br)CC1 375, O-H in water, O 496; ΔH 840 - 871 = -31 kJ/mol

O=C=CC=Cc1ccc(C(F)(F)F)cc1 + hydrogen fluoride, F → O=C=CC=Cc1ccc(F)cc1 + fluoroform, FC(F)F; broken C-C in O=C=CC=Cc1ccc(C(F)(F)F)cc1 465, F-H in hydrogen fluoride, F 570; formed C-F in O=C=CC=Cc1ccc(F)cc1 530, C-H in fluoroform, FC(F)F 446; ΔH 1035 - 976 = 59 kJ/mol

CC(=O)NCCc1cccc(C(N)=O)c1 + ammonia, N → CC(=O)NCCN + carbamoylbenzene, NC(=O)c1ccccc1; broken C-C in CC(=O)NCCc1cccc(C(N)=O)c1 453, N-H in ammonia, N 449; formed C-N in CC(=O)NCCN 368, C-H in carbamoylbenzene, NC(=O)c1ccccc1 472; ΔH 902 - 840 = 62 kJ/mol

CCCC(O)C#N + hydrogen sulfide, S → methanethiol, CS + CCC(O)C#N; broken C-C in CCCC(O)C#N 374, S-H in hydrogen sulfide, S 380; formed C-S in methanethiol, CS 311, C-H in CCC(O)C#N 424; ΔH 754 - 735 = 19 kJ/mol

CC(C)(Cc1ccccc1)Cc1ccccc1 + chlorine, ClCl → CC(C)(Cc1ccccc1)Cc1ccc(Cl)cc1 + hydrogen chloride, Cl; broken C-H in CC(C)(Cc1ccccc1)Cc1ccccc1 472, Cl-Cl in chlorine, ClCl 242; formed C-Cl in CC(C)(Cc1ccccc1)Cc1ccc(Cl)cc1 407, H-Cl in hydrogen chloride, Cl 431; ΔH 714 - 838 = -124 kJ/mol

CCC(C)P(=O)(O)O + chlorine, ClCl → hydrogen chloride, Cl + CCC(CCl)P(=O)(O)O; broken H-C in CCC(C)P(=O)(O)O 422, Cl-Cl in chlorine, ClCl 242; formed H-Cl in hydrogen chloride, Cl 431, C-Cl in CCC(CCl)P(=O)(O)O 351; ΔH 664 - 782 = -118 kJ/mol